# Enthalpies of isomers of C4H9NOSi (computed, gas phase, 298.15 K, from a machine-learned potential, ±0.3 kcal/mol)

isomer: ΔH relative to the lowest isomer listed (kcal/mol)
C=CC[SiH2]C(N)=O: 8.1
N#CC[SiH2]CCO: 6.8
O=C1CC[C@H]([SiH3])N1: 0.0